Relaxed molecules, computed positions (pm). Atoms in no particular order

atom x y z
H1 -170.8 -141.5 293.3
C2 64.4 -45.2 -16.6
H3 17.9 -167.6 142.7
C4 50.1 68.1 -110.9
C5 -131.6 -10.2 132.1
O6 -39.5 148.9 -103.8
C7 -201.3 -53.7 238.1
H8 255.4 85.5 -171.7
C9 157.3 75.5 -218.1
F10 172.6 -121.8 -44.6
H11 -290.2 -2.2 271.3
H12 -162.6 77.6 77.5
H13 156.6 -16.2 -277.3
C14 -12.6 -79.5 87.5
F15 134.4 182.4 -299.7

SMILES: C=C/C=C(/F)C(=O)CF

atom x y z
H1 93.4 7.5 500.3
C2 54.9 -181.5 270.2
C3 5.5 -54.7 482.4
C4 -115.9 -20.2 123.6
H5 -149.8 -88.9 -124.8
C6 -13.8 -79.0 335.3
C7 -46.3 -122.2 59.0
H8 178.2 83.8 -202.1
H9 125.8 339.4 -159.3
H10 -182.9 42.8 66.5
H11 -27.7 105.8 -429.9
O12 38.4 -112.4 -306.3
C13 87.3 57.5 -147.5
H14 -147.8 -317.0 -85.6
H15 96.9 224.6 -387.4
C16 -99.5 1.1 260.1
H17 146.3 -148.0 -133.7
C18 21.9 325.7 -128.6
H19 -80.4 -3.4 525.2
P20 -49.7 171.3 -198.2
H21 19.9 -148.2 536.2
H22 106.2 75.4 -41.4
O23 -68.7 -280.1 -125.3
H24 8.4 -203.4 -314.4
C25 -61.0 -141.9 -89.3
H26 17.3 322.6 -19.7
C27 39.3 -203.0 133.9
H28 92.1 -283.7 85.1
H29 -36.3 411.2 -162.5
H30 121.1 -245.5 327.2
H31 -70.4 277.2 -415.2
C32 59.5 -90.2 -167.7
C33 -8.0 197.4 -374.8
H34 -154.7 80.4 308.9

SMILES: Cc1ccc([C@H](O)[C@@H](O)CP(C)C)cc1

atom x y z
H1 97.7 25.0 -93.6
C2 -103.3 -42.3 -122.3
N3 144.9 -18.3 168.5
H4 31.8 194.1 40.9
O5 188.7 94.0 147.1
O6 -125.4 36.0 -237.0
C7 27.4 -65.2 87.9
H8 48.2 -169.4 65.1
H9 -194.8 -52.2 -62.8
H10 -57.7 -59.1 155.3
O11 -40.9 148.8 -2.9
H12 -137.0 126.3 -206.4
C13 5.1 19.0 -35.8
O14 188.1 -95.3 252.1
H15 -73.1 -141.3 -156.1

SMILES: O=[N+]([O-])C[C@H](O)CO